## Calculated electron affinities of radicals (isolated molecules, 298.15 K, machine-learned potential, ±0.5 kcal/mol)

{"radical": "C=CC=CC=NCC[O]", "anion": "C=CC=CC=NCC[O-]", "electron_affinity_kcal_per_mol": 49.9}